## Calculated electron affinities of radicals (isolated molecules, 298.15 K, from a machine-learned potential, ±2 kJ/mol)

radical,anion,electron affinity (kJ/mol)
O=[N+]([O-])C1=NN=C(Cl)[N]1,O=[N+]([O-])c1nnc(Cl)[n-]1,450.8
[O]B(O)c1cnnc([N+](=O)[O-])c1Cl,O=[N+]([O-])c1nncc(B([O-])O)c1Cl,413.9